Computed bonds broken and formed (gas phase, 298.15 K, bond dissociation enthalpies in kJ/mol, ±2 kJ/mol)

N#CCNCCl + F → N#CCNCF + Cl: ΔH 11.2 kJ/mol
  broken: C-Cl in N#CCNCCl 340.3, F-H in F 570.3
  formed: C-F in N#CCNCF 468.3, Cl-H in Cl 431.1

N#Cn1nccc1NN + ClCl → Cl + N#Cn1ncc(Cl)c1NN: ΔH -102.2 kJ/mol
  broken: H-C in N#Cn1nccc1NN 508.2, Cl-Cl in ClCl 242.0
  formed: H-Cl in Cl 431.1, C-Cl in N#Cn1ncc(Cl)c1NN 421.3

C=CC[SiH2]C + ClCl → C=CC(Cl)[SiH2]C + Cl: ΔH -115.6 kJ/mol
  broken: C-H in C=CC[SiH2]C 362.1, Cl-Cl in ClCl 242.0
  formed: C-Cl in C=CC(Cl)[SiH2]C 288.6, H-Cl in Cl 431.1

COCC=CNC(C)=O + CCl → COC + CC(=O)NC=CCCl: ΔH 10.9 kJ/mol
  broken: O-C in COCC=CNC(C)=O 293.9, C-Cl in CCl 349.7
  formed: O-C in COC 349.5, C-Cl in CC(=O)NC=CCCl 283.2